# Acidities (calculated, gas phase, 298.15 K, ±2 kJ/mol)

## CSc1cc(C(N)=O)no1

| ion formed | atom | deprotonation enthalpy (kJ/mol) |
| --- | --- | --- |
| CSc1cc(C([NH-])=O)no1 | N | 1479 |

## CSc1cc(CN)no1

| ion formed | atom | deprotonation enthalpy (kJ/mol) |
| --- | --- | --- |
| CSc1cc(C[NH-])no1 | N | 1612 |

## CSc1cc(CN)on1

| ion formed | atom | deprotonation enthalpy (kJ/mol) |
| --- | --- | --- |
| CSc1cc(C[NH-])on1 | N | 1605 |

## Cc1cc(C(N)=O)no1

| ion formed | atom | deprotonation enthalpy (kJ/mol) |
| --- | --- | --- |
| Cc1cc(C([NH-])=O)no1 | N | 1491 |